**Deprotonation enthalpies, computed (gas phase, 298.15 K, ±2 kJ/mol)**

CC(=O)Nc1cc(Cl)cnn1:

ion formed: atom, deprotonation enthalpy (kJ/mol)
CC(=O)[N-]c1cc(Cl)cnn1: N, 1424.0
[CH2-]C(=O)Nc1cc(Cl)cnn1: C, 1489.7

Cc1cccc2c(CO)c(CCCC3CCCNC3)nnc12:

Cc1cccc2c(C[O-])c(CCCC3CCCNC3)nnc12: O, 1494.0
Cc1cccc2c(CO)c(CCCC3CCC[N-]C3)nnc12: N, 1616.2

COC(=O)CC(=O)C=CCC=O:

COC(=O)CC(=O)C=C[CH-]C=O: C, 1371.3
COC(=O)[CH-]C(=O)C=CCC=O: C, 1410.3

CC(=O)NCC(N)(C#N)CC#N:

CC(=O)[N-]CC(N)(C#N)CC#N: N, 1416.4
CC(=O)NCC(N)(C#N)[CH-]C#N: C, 1467.1
CC(=O)NCC([NH-])(C#N)CC#N: N, 1480.7
[CH2-]C(=O)NCC(N)(C#N)CC#N: C, 1491.2

COC(=O)c1cc(OC(C)=O)no1:

[CH2-]C(=O)Oc1cc(C(=O)OC)on1: C, 1473.4

C=CC1CC(N(C)C)CCC1=O:

C=C[C-]1CC(N(C)C)CCC1=O: C, 1464.0
C=CC1CC(N(C)C)C[CH-]C1=O: C, 1521.3

CC(=O)Oc1cc(CF)[nH]n1:

CC(=O)Oc1cc(CF)[n-]n1: N, 1409.7
[CH2-]C(=O)Oc1cc(CF)[nH]n1: C, 1512.7

CCCC(=O)NCCc1ccccc1:

CCCC(=O)[N-]CCc1ccccc1: N, 1494.5
CC[CH-]C(=O)NCCc1ccccc1: C, 1557.9